**Computed tautomeric equilibria (gas phase, 298.15 K, from a machine-learned potential, ±0.5 kcal/mol)**

| tautomer A | tautomer B | ΔH (A to B) (kcal/mol) | ΔG (A to B) (kcal/mol) | B at equilibrium (%) |
| --- | --- | --- | --- | --- |
| CCc1ccc2[nH]c(=S)[nH]c2c1 | CCc1ccc2nc(S)[nH]c2c1 | 8.7 | 8.0 | <1 |
| CCc1ccc2[nH]c(S)nc2c1 | CCc1ccc2nc(S)[nH]c2c1 | -0.1 | -0.1 | 54 |